## Calculated bonds broken and formed (gas phase, 298.15 K, bond dissociation enthalpies in kcal/mol, machine-learned potential, ±0.5 kcal/mol)

CCC(=O)OCC(=O)O + S (hydrogen sulfide) -> O=C(O)COC(=O)CS + C (methane)
Broken: C-C in CCC(=O)OCC(=O)O 86.9, S-H in S (hydrogen sulfide) 90.9
Formed: C-S in O=C(O)COC(=O)CS 69.3, C-H in C (methane) 104.7
ΔH = 177.8 - 174.0 = 3.8 kcal/mol